Distorted molecules: calculated forces (hartree/bohr, ±0.00018) and positions (bohr); atoms in the order of the SMILES, hydrogens last

## NC(=O)CNC(=O)[C@@H](N)c1ccncc1

Energy above the relaxed shape: 0.0876 hartree

atom Fx Fy Fz x y z
N1 0.0949 -0.0234 -0.1358 -1.562 1.940 7.160
C2 -0.0550 0.1187 0.0330 -2.049 3.800 5.602
O3 0.0213 -0.0420 -0.0168 -3.507 5.591 6.306
C4 0.0020 -0.0487 0.0200 -0.741 4.256 3.125
N5 -0.0556 -0.0118 -0.1014 -1.393 2.179 1.568
C6 -0.0429 0.0095 -0.0227 -0.334 -0.099 1.517
O7 0.0732 -0.0292 0.0703 1.048 -0.799 3.100
C8 0.0010 -0.0048 -0.0257 -1.145 -2.003 -0.457
N9 -0.0299 0.0044 -0.0741 -3.532 -1.360 -1.509
C10 -0.0042 0.0073 -0.0075 0.884 -2.058 -2.556
C11 0.0848 -0.1012 0.0737 0.601 -0.532 -4.886
C12 -0.0229 0.0741 -0.0675 2.644 -0.817 -6.466
N13 0.0146 -0.0228 -0.0030 4.779 -1.997 -6.123
C14 -0.0598 0.0251 0.0310 4.966 -3.430 -4.098
C15 0.0026 0.0345 -0.0540 3.076 -3.542 -2.144
H16 -0.0039 -0.0060 0.0066 -0.225 0.721 6.542
H17 -0.0679 -0.0107 0.1229 -2.342 1.742 8.645
H18 -0.0058 0.0173 -0.0006 -1.293 5.967 2.263
H19 0.0252 0.0097 0.0037 1.231 4.064 3.415
H20 0.0239 0.0073 0.0388 -2.644 2.315 -0.040
H21 0.0119 -0.0001 0.0079 -1.270 -3.858 0.415
H22 -0.0013 -0.0047 0.0143 -5.089 -1.632 -0.480
H23 0.0171 0.0173 0.0464 -3.952 -2.169 -3.346
H24 -0.0648 0.0471 -0.0167 -0.894 0.542 -5.184
H25 -0.0006 -0.0279 0.0358 2.615 0.442 -8.310
H26 0.0483 -0.0293 0.0076 6.647 -4.314 -3.846
H27 -0.0062 -0.0099 0.0139 3.551 -4.468 -0.436

## Cc1ccc([C@@H](C=O)CP(C)C)cc1

Energy above the relaxed shape: 0.0148 hartree

atom Fx Fy Fz x y z
C1 0.0126 0.0185 -0.0149 0.196 7.423 3.366
C2 0.0071 -0.0316 0.0075 0.080 4.672 2.916
C3 0.0138 0.0432 0.0022 2.195 3.086 3.279
C4 0.0429 0.0041 0.0142 2.070 0.525 2.790
C5 -0.0391 -0.0233 -0.0093 -0.099 -0.556 2.030
C6 -0.0200 0.0090 -0.0314 -0.254 -3.367 1.485
C7 0.0282 0.0126 0.0287 -2.404 -4.499 2.970
O8 -0.0328 -0.0192 -0.0265 -4.180 -5.584 2.162
C9 0.0232 0.0077 0.0085 -0.623 -3.917 -1.392
P10 -0.0271 -0.0118 -0.0002 2.207 -2.760 -3.333
C11 -0.0159 -0.0186 0.0014 1.181 0.489 -4.094
C12 0.0068 0.0174 -0.0055 1.180 -4.319 -6.323
C13 -0.0094 -0.0412 -0.0100 -2.276 0.957 1.746
C14 -0.0099 0.0509 -0.0023 -2.178 3.462 2.196
H15 -0.0076 -0.0049 0.0070 0.891 8.414 1.649
H16 0.0010 -0.0025 0.0060 1.562 7.931 4.803
H17 -0.0043 0.0009 0.0004 -1.615 8.220 3.873
H18 -0.0245 -0.0154 -0.0063 4.038 4.013 3.856
H19 -0.0087 0.0027 -0.0017 3.793 -0.599 3.044
H20 0.0128 -0.0069 0.0083 1.471 -4.243 2.061
H21 0.0063 0.0055 0.0057 -2.278 -4.305 5.034
H22 0.0017 0.0006 -0.0010 -0.785 -5.958 -1.652
H23 -0.0028 0.0032 -0.0010 -2.360 -3.082 -2.091
H24 0.0071 -0.0013 0.0007 -0.833 0.575 -4.618
H25 0.0083 0.0070 -0.0111 2.314 1.148 -5.626
H26 0.0029 0.0120 0.0110 1.476 1.635 -2.465
H27 -0.0088 -0.0069 0.0065 2.446 -3.586 -7.831
H28 -0.0009 -0.0025 -0.0010 1.442 -6.345 -6.166
H29 0.0104 -0.0035 0.0041 -0.799 -3.855 -6.827
H30 0.0135 0.0065 0.0053 -4.065 0.067 1.117
H31 0.0132 -0.0123 0.0047 -3.869 4.673 1.874

## N#Cc1ccc(NC(=S)NF)cc1

Energy above the relaxed shape: 0.0216 hartree

atom Fx Fy Fz x y z
N1 0.2167 0.1694 0.0000 7.525 5.932 -0.263
C2 -0.2150 -0.1681 0.0001 5.938 4.692 -0.264
C3 -0.0022 -0.0015 0.0002 3.811 3.015 -0.261
C4 0.0004 0.0006 0.0005 3.508 1.261 -2.209
C5 -0.0008 -0.0007 0.0000 1.460 -0.357 -2.184
C6 0.0007 0.0006 0.0000 -0.317 -0.250 -0.229
N7 -0.0005 -0.0002 0.0001 -2.320 -1.980 -0.405
C8 -0.0001 -0.0005 -0.0002 -4.224 -2.504 1.186
S9 -0.0001 0.0001 0.0003 -5.012 -1.291 3.932
N10 0.0001 0.0006 0.0000 -5.925 -4.297 0.197
F11 0.0000 -0.0002 -0.0002 -4.720 -5.979 -1.528
C12 -0.0003 -0.0005 -0.0001 -0.029 1.509 1.711
C13 0.0010 0.0004 -0.0007 2.039 3.122 1.683
H14 -0.0001 -0.0001 0.0001 4.873 1.172 -3.724
H15 0.0001 0.0003 0.0002 1.229 -1.723 -3.690
H16 0.0001 0.0000 -0.0001 -2.278 -3.094 -1.953
H17 0.0001 -0.0001 0.0001 -6.580 -5.425 1.601
H18 0.0000 0.0000 -0.0001 -1.392 1.610 3.216
H19 -0.0001 -0.0002 -0.0002 2.274 4.483 3.187

## CC(=O)N/C=C\c1ccc([N+](=O)[O-])cc1

Energy above the relaxed shape: 0.2252 hartree

atom Fx Fy Fz x y z
C1 -0.0663 0.0983 0.0286 -6.109 1.321 -4.510
C2 0.0365 0.0968 0.1876 -4.204 -0.418 -5.277
O3 0.0077 -0.1034 -0.1716 -4.008 -1.473 -7.085
N4 0.0491 -0.1402 -0.1699 -2.320 -0.440 -3.364
C5 0.0302 0.0525 0.1529 -0.117 -1.995 -4.074
C6 -0.1416 -0.0182 -0.1576 2.026 -2.246 -2.197
C7 0.1022 0.0799 0.0264 2.165 -1.425 0.182
C8 -0.1991 -0.0676 0.0063 0.399 -0.897 1.810
C9 0.0586 0.0307 0.0343 0.274 -0.078 4.224
C10 0.0741 0.0093 0.0221 2.645 0.874 4.854
N11 0.0705 -0.0108 -0.0900 3.206 2.092 7.515
O12 -0.0080 -0.0128 -0.0167 5.249 3.029 8.147
O13 -0.1053 0.0067 0.0936 1.389 2.074 8.674
C14 -0.1811 -0.0574 -0.0843 4.888 0.715 3.340
C15 -0.0273 -0.0173 0.1108 4.463 -0.107 0.758
H16 -0.0141 -0.0510 -0.0595 -5.556 2.855 -2.654
H17 0.0107 0.0047 -0.0023 -7.885 0.357 -3.952
H18 0.0085 -0.0194 0.0310 -6.645 2.576 -6.229
H19 -0.0045 0.0810 0.1251 -2.328 0.470 -1.953
H20 0.0076 -0.0182 -0.0386 -0.155 -2.440 -5.959
H21 0.0587 -0.0280 -0.0216 3.452 -3.082 -3.124
H22 0.0582 0.0203 0.0139 -1.739 -1.776 1.199
H23 -0.0067 0.0031 -0.0128 -1.169 -0.205 5.666
H24 0.1244 0.0634 0.0453 6.355 1.538 3.909
H25 0.0569 -0.0026 -0.0530 6.012 -0.143 -0.306

## N#CC/C=C\C=O

Energy above the relaxed shape: 0.0237 hartree

atom Fx Fy Fz x y z
N1 -0.0003 -0.0018 -0.0013 2.933 -5.075 -3.353
C2 0.0062 0.0006 0.0012 2.410 -3.338 -2.140
C3 -0.0230 -0.0123 -0.0123 1.693 -1.143 -0.619
C4 0.0936 0.1425 0.1215 -1.248 -0.843 -0.827
C5 0.0009 -0.0476 -0.0360 -2.314 1.172 0.540
C6 0.0037 -0.0051 -0.0035 -1.038 3.049 2.146
O7 0.0010 0.0008 0.0008 1.227 3.106 2.509
H8 -0.0047 0.0007 -0.0010 2.713 0.515 -1.291
H9 -0.0051 0.0000 -0.0001 2.332 -1.421 1.320
H10 -0.0695 -0.0803 -0.0709 -2.221 -1.978 -1.827
H11 -0.0023 0.0039 0.0027 -4.343 1.336 0.364
H12 -0.0006 -0.0015 -0.0011 -2.276 4.464 3.042

## CN(CCO)C(=O)CCC#N

Energy above the relaxed shape: 0.2378 hartree

atom Fx Fy Fz x y z
C1 -0.1165 0.1150 0.1160 0.414 0.292 -3.502
N2 -0.1083 0.0887 -0.0241 1.721 0.538 -0.983
C3 0.0062 -0.0040 0.2388 3.617 -1.094 -0.683
C4 -0.0476 0.0392 0.0489 2.651 -3.659 0.541
O5 -0.0360 0.0194 0.0503 0.808 -4.863 -1.122
C6 0.1178 -0.0435 0.1115 0.536 2.063 0.914
O7 -0.0495 -0.0011 -0.1321 1.592 2.026 3.401
C8 0.0753 -0.0691 -0.0989 -1.866 3.640 0.779
C9 -0.1466 0.0814 -0.0651 -3.566 2.169 2.259
C10 0.0422 -0.1709 -0.0965 -4.427 -0.240 1.750
N11 -0.0302 0.1020 0.0497 -4.118 -2.373 0.871
H12 0.0325 0.0160 -0.0192 -1.503 -0.679 -3.094
H13 -0.0036 -0.0437 0.0045 0.172 2.402 -4.160
H14 0.0812 -0.0729 -0.0898 1.452 -0.544 -4.684
H15 0.0822 -0.0367 -0.1478 4.552 -1.744 -2.013
H16 -0.0361 -0.0288 -0.0381 5.113 -0.137 0.857
H17 0.0031 -0.0008 -0.0553 1.888 -3.271 2.680
H18 0.0305 -0.0276 -0.0120 4.130 -4.832 1.106
H19 0.0567 -0.0085 -0.0313 -0.953 -4.596 -0.230
H20 -0.0059 0.0296 0.0085 -1.297 5.400 1.463
H21 -0.0112 0.0252 0.0259 -2.273 3.397 -1.317
H22 0.0356 -0.0252 0.0291 -5.513 3.403 1.835
H23 0.0282 0.0162 0.1271 -3.271 2.017 4.038